Computed electron affinities of radicals (isolated molecules, 298.15 K, from a machine-learned potential, ±2 kJ/mol):

| radical | anion | electron affinity (kJ/mol) |
| --- | --- | --- |
| [C]#CC1CC(C)CO1 | [C-]#CC1CC(C)CO1 | 299.6 |
| CC#CC=CC=C[CH]C#N | CC#CC=CC=C[CH-]C#N | 196.2 |
| [NH]S(=O)(=O)C(C=Cc1nccnn1)C1CCN1 | [NH-]S(=O)(=O)C(C=Cc1nccnn1)C1CCN1 | 345.8 |
| NS(=O)(=O)[C](C=Cc1nccnn1)C1CCN1 | NS(=O)(=O)[C-](C=Cc1nccnn1)C1CCN1 | 255.8 |
| COC[N]S(=O)(=O)Cc1ccccc1 | COC[N-]S(=O)(=O)Cc1ccccc1 | 323.0 |
| COCNS(=O)(=O)[CH]c1ccccc1 | COCNS(=O)(=O)[CH-]c1ccccc1 | 222.8 |
| COC1CCN([NH])C1 | COC1CCN([NH-])C1 | 22.8 |
| O=C1C=C(F)C=C[N]1 | O=c1cc(F)cc[n-]1 | 290.7 |